Bond strengths, computed (isolated molecules, 298.15 K, machine-learned potential, ±0.02 eV)

O=[N+]([O-])c1cc(C2CC2)on1:

{"bond": "C-N", "radicals_formed": "O=[N+][O-] + [c]1cc(C2CC2)on1", "bond_dissociation_enthalpy_ev": 2.967}
{"bond": "C-H", "radicals_formed": "O=[N+]([O-])c1cc([C]2CC2)on1 + hydrogen atom ([H])", "bond_dissociation_enthalpy_ev": 4.278}
{"bond": "C-H", "radicals_formed": "O=[N+]([O-])c1cc(C2[CH]C2)on1 + hydrogen atom ([H])", "bond_dissociation_enthalpy_ev": 4.731}
{"bond": "C-C", "radicals_formed": "O=[N+]([O-])c1c[c]on1 + [CH]1CC1", "bond_dissociation_enthalpy_ev": 5.341}
{"bond": "C-H", "radicals_formed": "O=[N+]([O-])c1[c]c(C2CC2)on1 + hydrogen atom ([H])", "bond_dissociation_enthalpy_ev": 5.349}

CC#CC(O)C(=O)CC1CCC1:

{"bond": "C-C", "radicals_formed": "CC#C[CH]O + O=[C]CC1CCC1", "bond_dissociation_enthalpy_ev": 3.004}
{"bond": "C-H", "radicals_formed": "CC#C[C](O)C(=O)CC1CCC1 + hydrogen atom ([H])", "bond_dissociation_enthalpy_ev": 3.112}
{"bond": "C-O", "radicals_formed": "CC#C[CH]C(=O)CC1CCC1 + hydroxyl radical ([OH])", "bond_dissociation_enthalpy_ev": 3.430}
{"bond": "C-C", "radicals_formed": "[CH2]C(=O)C(O)C#CC + [CH]1CCC1", "bond_dissociation_enthalpy_ev": 3.693}
{"bond": "C-C", "radicals_formed": "CC#CC(O)[C]=O + [CH2]C1CCC1", "bond_dissociation_enthalpy_ev": 3.775}
{"bond": "C-H", "radicals_formed": "CC#CC(O)C(=O)[CH]C1CCC1 + hydrogen atom ([H])", "bond_dissociation_enthalpy_ev": 3.932}
{"bond": "C-H", "radicals_formed": "[CH2]C#CC(O)C(=O)CC1CCC1 + hydrogen atom ([H])", "bond_dissociation_enthalpy_ev": 3.952}
{"bond": "C-H", "radicals_formed": "CC#CC(O)C(=O)C[C]1CCC1 + hydrogen atom ([H])", "bond_dissociation_enthalpy_ev": 4.283}
{"bond": "C-H", "radicals_formed": "CC#CC(O)C(=O)CC1C[CH]C1 + hydrogen atom ([H])", "bond_dissociation_enthalpy_ev": 4.344}
{"bond": "C-H", "radicals_formed": "CC#CC(O)C(=O)CC1[CH]CC1 + hydrogen atom ([H])", "bond_dissociation_enthalpy_ev": 4.352}
{"bond": "C-C", "radicals_formed": "[C]#CC + O=C([CH]O)CC1CCC1", "bond_dissociation_enthalpy_ev": 4.477}
{"bond": "O-H", "radicals_formed": "CC#CC([O])C(=O)CC1CCC1 + hydrogen atom ([H])", "bond_dissociation_enthalpy_ev": 4.671}
{"bond": "C-C", "radicals_formed": "methyl radical ([CH3]) + [C]#CC(O)C(=O)CC1CCC1", "bond_dissociation_enthalpy_ev": 5.461}

CN(C)CC(=O)NCCc1ccccc1:

{"bond": "C-C", "radicals_formed": "[CH2]NC(=O)CN(C)C + benzyl radical ([CH2]c1ccccc1)", "bond_dissociation_enthalpy_ev": 3.140}
{"bond": "C-N", "radicals_formed": "C[N]C + [CH2]C(=O)NCCc1ccccc1", "bond_dissociation_enthalpy_ev": 3.401}
{"bond": "C-N", "radicals_formed": "methyl radical ([CH3]) + C[N]CC(=O)NCCc1ccccc1", "bond_dissociation_enthalpy_ev": 3.413}
{"bond": "C-C", "radicals_formed": "[CH2]N(C)C + O=[C]NCCc1ccccc1", "bond_dissociation_enthalpy_ev": 3.564}
{"bond": "C-H", "radicals_formed": "CN(C)[CH]C(=O)NCCc1ccccc1 + hydrogen atom ([H])", "bond_dissociation_enthalpy_ev": 3.888}
{"bond": "C-H", "radicals_formed": "CN(C)CC(=O)NC[CH]c1ccccc1 + hydrogen atom ([H])", "bond_dissociation_enthalpy_ev": 3.914}
{"bond": "C-H", "radicals_formed": "[CH2]N(C)CC(=O)NCCc1ccccc1 + hydrogen atom ([H])", "bond_dissociation_enthalpy_ev": 4.075}
{"bond": "C-H", "radicals_formed": "CN(C)CC(=O)N[CH]Cc1ccccc1 + hydrogen atom ([H])", "bond_dissociation_enthalpy_ev": 4.121}
{"bond": "C-N", "radicals_formed": "CN(C)C[C]=O + [NH]CCc1ccccc1", "bond_dissociation_enthalpy_ev": 4.319}
{"bond": "C-N", "radicals_formed": "CN(C)CC([NH])=O + [CH2]Cc1ccccc1", "bond_dissociation_enthalpy_ev": 4.419}
{"bond": "C-C", "radicals_formed": "[CH2]CNC(=O)CN(C)C + phenyl radical ([c]1ccccc1)", "bond_dissociation_enthalpy_ev": 4.552}
{"bond": "N-H", "radicals_formed": "CN(C)CC(=O)[N]CCc1ccccc1 + hydrogen atom ([H])", "bond_dissociation_enthalpy_ev": 4.872}
{"bond": "C-H", "radicals_formed": "CN(C)CC(=O)NCCc1c[c]ccc1 + hydrogen atom ([H])", "bond_dissociation_enthalpy_ev": 4.877}
{"bond": "C-H", "radicals_formed": "CN(C)CC(=O)NCCc1[c]cccc1 + hydrogen atom ([H])", "bond_dissociation_enthalpy_ev": 4.893}
{"bond": "C-H", "radicals_formed": "CN(C)CC(=O)NCCc1cc[c]cc1 + hydrogen atom ([H])", "bond_dissociation_enthalpy_ev": 4.894}

CSc1cccnc1SC:

{"bond": "C-S", "radicals_formed": "methyl radical ([CH3]) + CSc1ncccc1[S]", "bond_dissociation_enthalpy_ev": 2.872}
{"bond": "C-S", "radicals_formed": "CSc1cccnc1[S] + methyl radical ([CH3])", "bond_dissociation_enthalpy_ev": 3.232}
{"bond": "C-S", "radicals_formed": "CSc1[c]nccc1 + C[S]", "bond_dissociation_enthalpy_ev": 3.629}
{"bond": "C-S", "radicals_formed": "C[S] + CSc1[c]cccn1", "bond_dissociation_enthalpy_ev": 3.779}
{"bond": "C-H", "radicals_formed": "[CH2]Sc1ncccc1SC + hydrogen atom ([H])", "bond_dissociation_enthalpy_ev": 4.118}
{"bond": "C-H", "radicals_formed": "[CH2]Sc1cccnc1SC + hydrogen atom ([H])", "bond_dissociation_enthalpy_ev": 4.139}
{"bond": "C-H", "radicals_formed": "CSc1cc[c]nc1SC + hydrogen atom ([H])", "bond_dissociation_enthalpy_ev": 4.668}
{"bond": "C-H", "radicals_formed": "CSc1[c]ccnc1SC + hydrogen atom ([H])", "bond_dissociation_enthalpy_ev": 4.891}
{"bond": "C-H", "radicals_formed": "CSc1c[c]cnc1SC + hydrogen atom ([H])", "bond_dissociation_enthalpy_ev": 4.934}